Calculated isomers (gas phase, 298.15 K, from a machine-learned potential, ±0.01 eV):

C8H11ClN2O:

{"isomer": "N#C[C@@]1(/C=N\\O)CCCC[C@H]1Cl", "delta_h_relative_to_the_lowest_isomer_listed_ev": 0.071}
{"isomer": "N#C[C@@]1(/C=N/O)CCCC[C@@H]1Cl", "delta_h_relative_to_the_lowest_isomer_listed_ev": 0.016}
{"isomer": "N#C[C@@]1(/C=N/O)CCCC[C@H]1Cl", "delta_h_relative_to_the_lowest_isomer_listed_ev": 0.000}
{"isomer": "N#C[C@@]1(/C=N\\O)CCCC[C@@H]1Cl", "delta_h_relative_to_the_lowest_isomer_listed_ev": 0.061}

C11H16BN5O5:

{"isomer": "Cc1cc([C@@](C)(CO[C@H](O)/C=N\\c2ncno2)B(O)O)n[nH]1", "delta_h_relative_to_the_lowest_isomer_listed_ev": 0.265}
{"isomer": "Cc1cc([C@@](C)(CO[C@H](O)/C=N/c2ncno2)B(O)O)n[nH]1", "delta_h_relative_to_the_lowest_isomer_listed_ev": 0.000}
{"isomer": "Cc1cc([C@@](C)(CO[C@@H](O)/C=N\\c2ncno2)B(O)O)n[nH]1", "delta_h_relative_to_the_lowest_isomer_listed_ev": 0.188}
{"isomer": "Cc1cc([C@@](C)(CO[C@@H](O)/C=N/c2ncno2)B(O)O)n[nH]1", "delta_h_relative_to_the_lowest_isomer_listed_ev": 0.208}

C8H18N3O4P:

{"isomer": "CP(C)OC[C@@]1(NO)CCCN[C@@H]1[N+](=O)[O-]", "delta_h_relative_to_the_lowest_isomer_listed_ev": 0.000}
{"isomer": "CP(C)OC[C@@]1(NO)CCCN[C@H]1[N+](=O)[O-]", "delta_h_relative_to_the_lowest_isomer_listed_ev": 0.052}

C12H24O:

{"isomer": "CC(C)(C)[C@@H]1CO[C@H](C(C)(C)C)C1", "delta_h_relative_to_the_lowest_isomer_listed_ev": 0.000}
{"isomer": "CC(C)(C)[C@@H]1CO[C@@H](C(C)(C)C)C1", "delta_h_relative_to_the_lowest_isomer_listed_ev": 0.000}

C11H20O2:

{"isomer": "OCC[C@@H]1CCC[C@@H]2OCCC[C@@H]12", "delta_h_relative_to_the_lowest_isomer_listed_ev": 0.000}
{"isomer": "OCC[C@@H]1CCC[C@H]2OCCC[C@H]12", "delta_h_relative_to_the_lowest_isomer_listed_ev": 0.029}
{"isomer": "OCC[C@@H]1CCC[C@H]2OCCC[C@@H]12", "delta_h_relative_to_the_lowest_isomer_listed_ev": 0.024}
{"isomer": "OCC[C@@H]1CCC[C@@H]2OCCC[C@H]12", "delta_h_relative_to_the_lowest_isomer_listed_ev": 0.177}

C7H14N2O3S:

{"isomer": "NC(=O)[C@@H]1CCCC[C@@H]1S(N)(=O)=O", "delta_h_relative_to_the_lowest_isomer_listed_ev": 0.044}
{"isomer": "NC(=O)[C@@H]1CCCC[C@H]1S(N)(=O)=O", "delta_h_relative_to_the_lowest_isomer_listed_ev": 0.000}

C11H8N2O3:

{"isomer": "N#Cc1ccc(/C=C/C(=O)C[N+](=O)[O-])cc1", "delta_h_relative_to_the_lowest_isomer_listed_ev": 0.000}
{"isomer": "N#Cc1ccc(/C=C\\C(=O)C[N+](=O)[O-])cc1", "delta_h_relative_to_the_lowest_isomer_listed_ev": 0.200}

C7H14O2:

{"isomer": "COC[C@@H]1C[C@@H]1CCO", "delta_h_relative_to_the_lowest_isomer_listed_ev": 0.108}
{"isomer": "COC[C@@H]1C[C@H]1CCO", "delta_h_relative_to_the_lowest_isomer_listed_ev": 0.000}